# Acidities (computed, isolated molecules, 298.15 K, ±0.5 kcal/mol)

## C#Cc1csc(CC)n1

| ion formed | atom | deprotonation enthalpy (kcal/mol) |
| --- | --- | --- |
| [C-]#Cc1csc(CC)n1 | C | 370.4 |

## C#Cc1csc(CO)n1

| ion formed | atom | deprotonation enthalpy (kcal/mol) |
| --- | --- | --- |
| C#Cc1csc(C[O-])n1 | O | 357.8 |
| [C-]#Cc1csc(CO)n1 | C | 365.7 |

## C#Cc1csc(N)n1

| ion formed | atom | deprotonation enthalpy (kcal/mol) |
| --- | --- | --- |
| C#Cc1csc([NH-])n1 | N | 348.8 |
| [C-]#Cc1csc(N)n1 | C | 371.3 |

## C#Cc1csc(O)n1

| ion formed | atom | deprotonation enthalpy (kcal/mol) |
| --- | --- | --- |
| C#Cc1csc([O-])n1 | O | 327.5 |
| [C-]#Cc1csc(O)n1 | C | 368.5 |